# Reaction enthalpies from bond strengths (calculated, gas phase, 298.15 K, bond dissociation enthalpies in kJ/mol, ±3 kJ/mol)

FC(F)(F)COC(=S)COc1ccccc1 + Br -> BrCOc1ccccc1 + FC(F)(F)COC=S; broken C-C in FC(F)(F)COC(=S)COc1ccccc1 363.3, Br-H in Br 364.7; formed C-Br in BrCOc1ccccc1 286.0, C-H in FC(F)(F)COC=S 408.4; ΔH 728.0 - 694.4 = 33.6 kJ/mol